**Reaction thermochemistry (computed, isolated molecules, 298.15 K, from a machine-learned potential, ±3 kJ/mol)**

reaction: type | ΔH (kJ/mol) | Gibbs energy of reaction (kJ/mol)
- CC(=O)c1cncc(Br)c1 + CO ⇌ COC(C)(O)c1cncc(Br)c1: addition of methanol to the carbonyl group | -33.9 | 21.6
- CC(=O)c1cncc(Br)c1 + O ⇌ CC(O)(O)c1cncc(Br)c1: hydration of the carbonyl group | -16.0 | 33.7
- CC(=O)c1cncc(Br)c1 + ClCl ⇌ CC(=O)c1cncc(Br)c1Cl + Cl: chlorination of the aromatic ring | -96.2 | -93.5
- CC(=O)c1cncc(Br)c1 + [H][H] ⇌ CC(O)c1cncc(Br)c1: hydrogenation of the C=O bond | -55.0 | -18.5
- CC(=O)c1cncc(Br)c1 + ClCl ⇌ CC(=O)c1cnc(Cl)c(Br)c1 + Cl: chlorination of the aromatic ring | -119.6 | -117.1
- CC(=O)c1cncc(Br)c1 + ClCl ⇌ O=C(CCl)c1cncc(Br)c1 + Cl: chlorination of a saturated carbon | -98.2 | -94.8
- CC(=O)c1cncc(Br)c1 + O[N+](=O)[O-] ⇌ CC(=O)c1cc(Br)cnc1[N+](=O)[O-] + O: nitration of the aromatic ring with nitric acid | -93.8 | -88.2
- CC(=O)c1cncc(Br)c1 + Cl ⇌ CC(=O)c1cncc(Cl)c1 + Br: exchange of bromine for chlorine | 4.8 | 4.7
- CC(=O)c1cncc(C#N)c1 + O ⇌ CC(O)(O)c1cncc(C#N)c1: hydration of the carbonyl group | -18.7 | 31.1
- CC(=O)c1cncc(C#N)c1 + CN ⇌ CN=C(C)c1cncc(C#N)c1 + O: imine formation with methylamine | -6.6 | -1.7
- CC(=O)c1cncc(C#N)c1 + C#N ⇌ CC(O)(C#N)c1cncc(C#N)c1: addition of hydrogen cyanide to the carbonyl group | -28.4 | 19.5
- CC(=O)c1cncc(C#N)c1 + CO ⇌ COC(C)(O)c1cncc(C#N)c1: addition of methanol to the carbonyl group | -36.8 | 18.8
- CC(=O)c1cncc(C#N)c1 + O[N+](=O)[O-] ⇌ CC(=O)c1cc(C#N)cnc1[N+](=O)[O-] + O: nitration of the aromatic ring with nitric acid | -89.6 | -84.1
- CC(=O)c1cncc(C#N)c1 + [H][H] ⇌ CC(O)c1cncc(C#N)c1: hydrogenation of the C=O bond | -57.1 | -20.5
- CC(=O)c1cncc(C#N)c1 + ClCl ⇌ CC(=O)c1cncc(C#N)c1Cl + Cl: chlorination of the aromatic ring | -97.8 | -95.1
- CC(=O)c1cncc(C#N)c1 + O ⇌ CC(=O)c1cncc(C(N)=O)c1: addition of water to the C≡N bond | -79.9 | -32.6
- CC(=O)c1cncc(C(C)(C)C)c1 + ClCl ⇌ CC(=O)c1cnc(Cl)c(C(C)(C)C)c1 + Cl: chlorination of the aromatic ring | -115.0 | -112.0
- CC(=O)c1cncc(C(C)(C)C)c1 + ClCl ⇌ CC(=O)c1cncc(C(C)(C)C)c1Cl + Cl: chlorination of the aromatic ring | -86.4 | -83.3
- CC(=O)c1cncc(C(C)(C)C)c1 + NO ⇌ CC(=NO)c1cncc(C(C)(C)C)c1 + O: oxime formation | -41.5 | -36.5
- CC(=O)c1cncc(C(C)(C)C)c1 + CN ⇌ CN=C(C)c1cncc(C(C)(C)C)c1 + O: imine formation with methylamine | 0.0 | 4.9
- CC(=O)c1cncc(C(C)(C)C)c1 + C#N ⇌ CC(C)(C)c1cncc(C(C)(O)C#N)c1: addition of hydrogen cyanide to the carbonyl group | -29.7 | 18.7
- CC(=O)c1cncc(C(C)(C)C)c1 + C ⇌ CC + CC(C)(C)c1cncc(C=O)c1: exchange of groups with methane | 37.9 | 34.6
- CC(=O)c1cncc(C(C)(C)C)c1 + ClCl ⇌ CC(C)(C)c1cncc(C(=O)CCl)c1 + Cl: chlorination of a saturated carbon | -99.2 | -95.7
- CC(=O)c1cncc(C(C)(C)C)c1 + O[N+](=O)[O-] ⇌ CC(=O)c1cncc(C(C)(C)C)c1[N+](=O)[O-] + O: nitration of the aromatic ring with nitric acid | -75.0 | -66.6